## Calculated tautomeric equilibria (isolated molecules, 298.15 K, ±0.5 kcal/mol)

| tautomer A | tautomer B | ΔH (A to B) (kcal/mol) | ΔG (A to B) (kcal/mol) | B at equilibrium (%) |
| --- | --- | --- | --- | --- |
| CC(C)(C)C(N)C(=O)OCBr | CC(C)(C)C(=N)C(O)OCBr | 15.1 | 15.4 | <1 |
| CC(C)(C)C(N)C(=O)OCBr | CC(C)(C)C(N)=C(O)OCBr | 22.8 | 23.0 | <1 |
| NC(=O)c1cncc(Br)c1 | N=C(O)c1cncc(Br)c1 | 11.6 | 11.9 | <1 |
| C=CC1CCC(=O)C(C=C)C1 | C=CC1=C(O)CCC(C=C)C1 | 4.4 | 4.6 | <1 |
| C=CC1CCC(=O)C(C=C)C1 | C=CC1CC=C(O)C(=CC)C1 | 3.6 | 3.4 | <1 |
| C=CC1CCC(=O)C(C=C)C1 | C=CC1CC=C(O)C(C=C)C1 | 9.0 | 9.3 | <1 |
| C=CC1CCC(=O)C(C=C)C1 | C=CC1CCC(=O)C(=CC)C1 | -3.6 | -3.9 | >99 |
| O=CC1C=CCC=C1 | OC=C1C=CCC=C1 | -1.0 | -0.3 | 63 |
| C=CCC(=O)NCC(C)(C)C | C=CC=C(O)NCC(C)(C)C | 20.5 | 20.5 | <1 |
| C=CCC(=O)NCC(C)(C)C | C=CCC(O)=NCC(C)(C)C | 14.2 | 14.4 | <1 |
| C#Cc1cnc(C(C)C)cn1 | C#CC1=CNC(=C(C)C)C=N1 | 20.2 | 19.3 | <1 |
| CC(=O)Oc1cocc1F | C=C(O)Oc1cocc1F | 28.4 | 28.7 | <1 |
| CC(C)c1nc(O)co1 | CC(C)=C1NC(=O)CO1 | -1.0 | -1.9 | 96 |
| CC(C)c1nc(O)co1 | CC(C)C1=NC(=O)CO1 | -7.0 | -7.0 | >99 |
| CC(C)c1nc(O)co1 | CC(C)=C1N=C(O)CO1 | 7.3 | 7.0 | <1 |
| CC(C)c1nc(O)co1 | CC(C)=C1NC(O)=CO1 | 28.3 | 27.6 | <1 |